# Reaction enthalpies from bond strengths, computed (gas phase, 298.15 K, bond dissociation enthalpies in kJ/mol, ±3 kJ/mol)

CS(=O)(=O)C1COC(c2ccccc2)C1 + hydrogen peroxide (OO) -> phenol (Oc1ccccc1) + CS(=O)(=O)C1COC(O)C1
Broken: C-C in CS(=O)(=O)C1COC(c2ccccc2)C1 413.7, O-O in hydrogen peroxide (OO) 209.5
Formed: C-O in phenol (Oc1ccccc1) 465.9, C-O in CS(=O)(=O)C1COC(O)C1 415.3
ΔH = 623.2 - 881.2 = -258.0 kJ/mol